Relaxed molecules, calculated positions (Å). Atoms in no particular order

16
C5H7NO3
C -2.030 -0.671 -0.057
O 2.984 -0.893 -1.750
O 1.061 -1.856 -1.452
H -0.240 -1.815 0.460
C 0.008 1.577 0.914
H 2.138 1.039 -0.637
C 1.431 0.233 -0.540
H -2.587 -1.560 -0.320
N 1.846 -0.928 -1.296
H -0.041 1.403 1.987
H 0.754 2.338 0.700
C 0.321 0.297 0.201
O -1.699 -0.539 1.323
H -2.332 0.248 -0.546
C -0.644 -0.816 0.397
H -0.972 1.944 0.614

SMILES: C/C(=C/[N+](=O)[O-])[C@@H]1CO1


24
C10H12N2
C 2.685 1.330 1.293
C -0.986 -0.404 -1.654
H -2.390 1.838 -0.730
H 2.654 -1.154 2.244
N 2.588 2.511 0.757
H 1.210 -3.015 1.517
H -0.447 -2.682 -0.286
C 1.113 -2.047 1.045
C 0.875 0.428 -0.173
H -0.945 -1.234 -2.362
C 0.053 -0.614 -0.586
C 1.929 -1.001 1.455
H -2.633 -1.208 -0.530
C -2.404 -0.297 -1.086
C 1.819 0.252 0.847
H 0.777 1.394 -0.655
C -2.590 0.914 -0.184
H -3.608 0.966 0.199
C 0.181 -1.860 0.033
H -0.754 0.506 -2.213
H 3.428 1.224 2.064
N 2.466 3.527 0.258
H -1.911 0.878 0.666
H -3.110 -0.249 -1.917

SMILES: CCCc1cccc(C=[N+]=[N-])c1